Proton affinities, computed (gas phase, 298.15 K, machine-learned potential, ±0.5 kcal/mol)

CSCOC(=O)C(O)C#N:

ion formed,atom,proton affinity (kcal/mol)
CSCOC(=[OH+])C(O)C#N,O,189.5
C[SH+]COC(=O)C(O)C#N,S,189.3
CSCOC(=O)C(O)C#[NH+],N,182.6

CSCOC(=O)C(O)C(C)(C)C:

ion formed,atom,proton affinity (kcal/mol)
CSCOC(=[OH+])C(O)C(C)(C)C,O,207.3
C[SH+]COC(=O)C(O)C(C)(C)C,S,192.7
CSC[OH+]C(=O)C(O)C(C)(C)C,O,190.4

CSCOC(=O)C(O)C(C)=O:

ion formed,atom,proton affinity (kcal/mol)
CSCOC(=O)C(O)C(C)=[OH+],O,202.6
CSCOC(=[OH+])C(O)C(C)=O,O,202.0
CSCOC(=O)C([OH2+])C(C)=O,O,197.1
C[SH+]COC(=O)C(O)C(C)=O,S,194.8

CSCOC(=O)C(O)C(F)(F)F:

ion formed,atom,proton affinity (kcal/mol)
C[SH+]COC(=O)C(O)C(F)(F)F,S,189.4
CSCOC(=[OH+])C(O)C(F)(F)F,O,189.3

CSCOC(=O)C(O)C(N)=O:

ion formed,atom,proton affinity (kcal/mol)
CSCOC(=O)C(O)C(N)=[OH+],O,212.0
C[SH+]COC(=O)C(O)C(N)=O,S,200.3

CSCOC(=O)C(O)C1CC1:

ion formed,atom,proton affinity (kcal/mol)
CSCOC(=[OH+])C(O)C1CC1,O,206.6
CSCOC(=O)C([OH2+])C1CC1,O,197.4
C[SH+]COC(=O)C(O)C1CC1,S,195.2
CSC[OH+]C(=O)C(O)C1CC1,O,188.8

CSCOC(=O)C(O)Cc1ccccc1:

ion formed,atom,proton affinity (kcal/mol)
CSCOC(=[OH+])C(O)Cc1ccccc1,O,207.2
C[SH+]COC(=O)C(O)Cc1ccccc1,S,203.3
CSCOC(=O)C([OH2+])Cc1ccccc1,O,201.6
CSC[OH+]C(=O)C(O)Cc1ccccc1,O,191.8

CSCOC(=O)C(O)Cl:

ion formed,atom,proton affinity (kcal/mol)
CSCOC(=[OH+])C(O)Cl,O,195.3
C[SH+]COC(=O)C(O)Cl,S,194.0

CSCOC(=O)C(O)N(C)C:

ion formed,atom,proton affinity (kcal/mol)
CSCOC(=O)C(O)[NH+](C)C,N,227.0
CSCOC(=[OH+])C(O)N(C)C,O,205.7
C[SH+]COC(=O)C(O)N(C)C,S,196.0

CSCOC(=O)C(O)O:

ion formed,atom,proton affinity (kcal/mol)
CSCOC(=[OH+])C(O)O,O,198.9
C[SH+]COC(=O)C(O)O,S,195.4

CSCOC(=O)C(O)OC(C)=O:

ion formed,atom,proton affinity (kcal/mol)
CSCOC(=[OH+])C(O)OC(C)=O,O,203.9
CSCOC(=O)C(O)OC(C)=[OH+],O,202.8
C[SH+]COC(=O)C(O)OC(C)=O,S,201.0